# Deprotonation enthalpies (calculated, isolated molecules, 298.15 K, ±2 kJ/mol)

## C=Cc1ncc(OC(C)=O)cn1

| ion formed | atom | deprotonation enthalpy (kJ/mol) |
| --- | --- | --- |
| C=Cc1ncc(OC([CH2-])=O)cn1 | C | 1478 |

## C=Cc1ncc(S(C)(=O)=O)cn1

| ion formed | atom | deprotonation enthalpy (kJ/mol) |
| --- | --- | --- |
| C=Cc1ncc(S([CH2-])(=O)=O)cn1 | C | 1481 |

## C=Cc1ncc(S)cn1

| ion formed | atom | deprotonation enthalpy (kJ/mol) |
| --- | --- | --- |
| C=Cc1ncc([S-])cn1 | S | 1368 |